Computed vibrations of C[S@](=O)C[C@@H](N)C#N, C4H8N2OS (isolated molecules, harmonic)

Harmonic vibrations (cm^-1): 47, 95, 166, 191, 216, 245, 294, 314, 362, 382, 412, 566, 612, 690, 706, 836, 868, 935, 952, 967, 1015, 1097, 1135, 1169, 1247, 1304, 1336, 1354, 1409, 1435, 1455, 1475, 1668, 2277, 3044, 3053, 3063, 3128, 3152, 3160, 3483, 3592
Zero-point energy: 3.404 eV
Entropy at 298.15 K (vibrations below 60 cm^-1 counted as 60): 395.1 J/(mol K)
Rotational constants (GHz): 2.821, 1.189, 1.090